# Conformers, computed (isolated molecules, atoms numbered as in the SMILES, hydrogens last, ±0.4 kJ/mol)

## CC(=O)NCc1cccc(P(C)C)c1

conformer	shape	relative energy (kJ/mol)
1	C1-C2-N4-C5 176°; C2-N4-C5-C6 -91°; N4-C5-C6-C7 -111°; C9-C10-P11-C12 -69°	0.00
2	C1-C2-N4-C5 175°; C2-N4-C5-C6 -88°; N4-C5-C6-C7 -105°; C9-C10-P11-C12 178°	0.48
3	C1-C2-N4-C5 177°; C2-N4-C5-C6 -91°; N4-C5-C6-C7 -109°; C9-C10-P11-C12 175°	0.51
4	C1-C2-N4-C5 174°; C2-N4-C5-C6 -88°; N4-C5-C6-C7 80°; C9-C10-P11-C12 51°	1.26
5	C1-C2-N4-C5 -175°; C2-N4-C5-C6 93°; N4-C5-C6-C7 -67°; C9-C10-P11-C12 108°	2.18

## O=C(O)OCB(O)O

conformer	shape	relative energy (kJ/mol)
1	O1-C2-O3-H9 0°; O1-C2-O4-C5 0°; C2-O4-C5-B6 176°; O4-C5-B6-O7 179°; C5-B6-O7-H12 180°	0.00
2	O1-C2-O3-H9 0°; O1-C2-O4-C5 0°; C2-O4-C5-B6 -76°; O4-C5-B6-O7 166°; C5-B6-O7-H12 178°	5.57
3	O1-C2-O3-H9 1°; O1-C2-O4-C5 5°; C2-O4-C5-B6 -75°; O4-C5-B6-O7 -126°; C5-B6-O7-H12 5°; hydrogen bond O8-H···O1 1.92 Å	13.80
4	O1-C2-O3-H9 179°; O1-C2-O4-C5 -5°; C2-O4-C5-B6 75°; O4-C5-B6-O7 -55°; C5-B6-O7-H12 -4°; hydrogen bond O7-H···O1 1.92 Å	18.90
5	O1-C2-O3-H9 179°; O1-C2-O4-C5 -1°; C2-O4-C5-B6 -54°; O4-C5-B6-O7 -33°; C5-B6-O7-H12 176°	21.84

## COBCCCO

conformer	shape	relative energy (kJ/mol)
1	C1-O2-B3-C4 176°; O2-B3-C4-C5 -64°; B3-C4-C5-C6 -62°; C4-C5-C6-O7 56°; C5-C6-O7-H18 -161°	0.00
2	C1-O2-B3-C4 -179°; O2-B3-C4-C5 -2°; B3-C4-C5-C6 179°; C4-C5-C6-O7 -63°; C5-C6-O7-H18 179°	3.10
3	C1-O2-B3-C4 -179°; O2-B3-C4-C5 -5°; B3-C4-C5-C6 176°; C4-C5-C6-O7 -62°; C5-C6-O7-H18 -63°	3.24
4	C1-O2-B3-C4 178°; O2-B3-C4-C5 10°; B3-C4-C5-C6 73°; C4-C5-C6-O7 -179°; C5-C6-O7-H18 63°	3.56
5	C1-O2-B3-C4 -177°; O2-B3-C4-C5 -9°; B3-C4-C5-C6 -72°; C4-C5-C6-O7 -179°; C5-C6-O7-H18 -177°	5.18

## NC[C@H]1CCCCC[C@H](CO[C@H]2CCCCCN2)C1

conformer	shape	relative energy (kJ/mol)
1	H20-N1-C2-C3 -52°; N1-C2-C3-C4 172°; C8-C9-C10-O11 59°; C9-C10-O11-C12 176°; C10-O11-C12-C13 168°	0.00
2	H20-N1-C2-C3 -49°; N1-C2-C3-C4 174°; C8-C9-C10-O11 176°; C9-C10-O11-C12 163°; C10-O11-C12-C13 77°	0.48
3	H20-N1-C2-C3 -61°; N1-C2-C3-C4 -65°; C8-C9-C10-O11 61°; C9-C10-O11-C12 164°; C10-O11-C12-C13 166°	3.51
4	H20-N1-C2-C3 56°; N1-C2-C3-C4 62°; C8-C9-C10-O11 -56°; C9-C10-O11-C12 170°; C10-O11-C12-C13 76°	8.49
5	H20-N1-C2-C3 -175°; N1-C2-C3-C4 167°; C8-C9-C10-O11 177°; C9-C10-O11-C12 168°; C10-O11-C12-C13 74°	11.05

## NC[C@H]1CCCCC[C@H](CO[C@@H]2CCCCCN2)C1

conformer	shape	relative energy (kJ/mol)
1	H20-N1-C2-C3 70°; N1-C2-C3-C4 173°; C8-C9-C10-O11 -60°; C9-C10-O11-C12 -174°; C10-O11-C12-C13 -168°	0.00
2	H20-N1-C2-C3 -174°; N1-C2-C3-C4 175°; C8-C9-C10-O11 173°; C9-C10-O11-C12 178°; C10-O11-C12-C13 -169°	2.75
3	H20-N1-C2-C3 -63°; N1-C2-C3-C4 175°; C8-C9-C10-O11 54°; C9-C10-O11-C12 79°; C10-O11-C12-C13 -170°	7.22
4	H20-N1-C2-C3 63°; N1-C2-C3-C4 54°; C8-C9-C10-O11 176°; C9-C10-O11-C12 179°; C10-O11-C12-C13 -168°	11.65
5	H20-N1-C2-C3 174°; N1-C2-C3-C4 169°; C8-C9-C10-O11 59°; C9-C10-O11-C12 88°; C10-O11-C12-C13 -164°	12.15

## NC[C@H]1CCCCC[C@@H](CO[C@@H]2CCCCCN2)C1

conformer	shape	relative energy (kJ/mol)
1	H20-N1-C2-C3 -72°; N1-C2-C3-C4 172°; C8-C9-C10-O11 177°; C9-C10-O11-C12 68°; C10-O11-C12-C13 -175°	0.00
2	H20-N1-C2-C3 -68°; N1-C2-C3-C4 177°; C8-C9-C10-O11 -56°; C9-C10-O11-C12 176°; C10-O11-C12-C13 -172°	2.90
3	H20-N1-C2-C3 -174°; N1-C2-C3-C4 64°; C8-C9-C10-O11 178°; C9-C10-O11-C12 62°; C10-O11-C12-C13 -179°	2.97
4	H20-N1-C2-C3 -60°; N1-C2-C3-C4 -63°; C8-C9-C10-O11 -62°; C9-C10-O11-C12 -172°; C10-O11-C12-C13 -68°	3.62
5	H20-N1-C2-C3 -173°; N1-C2-C3-C4 -61°; C8-C9-C10-O11 -169°; C9-C10-O11-C12 -174°; C10-O11-C12-C13 -173°	4.05